# Calculated conformers (gas phase, atoms numbered as in the SMILES, hydrogens last, ±0.4 kJ/mol)

## C[Si](C)(C)[C@@H]1C[C@@H]2C[C@H]3CCC[C@@H]3C[C@@H]2O1

conformer: shape, relative energy (kJ/mol)
- 1: C1-Si2-C5-C6 59°; C6 on C7 axial; C10 on C9 equatorial; C12 on C13 equatorial; O16 on C15 equatorial, 0.00
- 2: C1-Si2-C5-C6 59°; C6 on C7 axial; C10 on C9 equatorial; C12 on C13 equatorial; O16 on C15 equatorial, 0.13

## C[Si](C)(C)[C@@H]1C[C@@H]2CCC[C@@H]([N+](=O)[O-])[C@@H]2C[C@H](COC(F)(F)F)N1

- 1: C1-Si2-C5-C6 -72°; C10-C11-N12-O13 150°; C16-C17-C18-O19 177°; C17-C18-O19-C20 172°; C18-O19-C20-F21 59°; C6 on C7 equatorial; N12 on C11 axial; C16 on C15 axial, 0.00
- 2: C1-Si2-C5-C6 50°; C10-C11-N12-O13 -48°; C16-C17-C18-O19 -179°; C17-C18-O19-C20 -102°; C18-O19-C20-F21 57°; C6 on C7 equatorial; N12 on C11 axial; C16 on C15 axial, 2.96
- 3: C1-Si2-C5-C6 -72°; C10-C11-N12-O13 136°; C16-C17-C18-O19 68°; C17-C18-O19-C20 -172°; C18-O19-C20-F21 62°; C6 on C7 equatorial; N12 on C11 axial; C16 on C15 axial, 3.49
- 4: C1-Si2-C5-C6 50°; C10-C11-N12-O13 60°; C16-C17-C18-O19 180°; C17-C18-O19-C20 170°; C18-O19-C20-F21 178°; hydrogen bond N24-H···O19 2.25 Å, 9.10
- 5: C1-Si2-C5-C6 66°; C10-C11-N12-O13 -116°; C16-C17-C18-O19 -64°; C17-C18-O19-C20 -175°; C18-O19-C20-F21 61°, 11.39

## C[Si](C)(C)[C@@H]1C[C@@H]2CCC[C@H]([N+](=O)[O-])[C@@H]2C[C@@H](COC(F)(F)F)N1

- 1: C1-Si2-C5-C6 -62°; C10-C11-N12-O13 165°; C16-C17-C18-O19 -173°; C17-C18-O19-C20 -172°; C18-O19-C20-F21 -58°; C6 on C7 equatorial; N12 on C11 equatorial; C16 on C15 axial, 0.00
- 2: C1-Si2-C5-C6 62°; C10-C11-N12-O13 166°; C16-C17-C18-O19 -61°; C17-C18-O19-C20 172°; C18-O19-C20-F21 -62°; C6 on C7 equatorial; N12 on C11 equatorial; C16 on C15 axial, 11.02
- 3: C1-Si2-C5-C6 -179°; C10-C11-N12-O13 -17°; C16-C17-C18-O19 -178°; C17-C18-O19-C20 180°; C18-O19-C20-F21 179°, 22.84

## C[Si](C)(C)[C@@H]1C[C@H]2CCC[C@@H]([N+](=O)[O-])[C@@H]2C[C@@H](COC(F)(F)F)N1

- 1: C1-Si2-C5-C6 -179°; C10-C11-N12-O13 -127°; C16-C17-C18-O19 -178°; C17-C18-O19-C20 -166°; C18-O19-C20-F21 62°; C6 on C7 equatorial; N12 on C11 equatorial; C16 on C15 equatorial, 0.00
- 2: C1-Si2-C5-C6 71°; C10-C11-N12-O13 -127°; C16-C17-C18-O19 61°; C17-C18-O19-C20 165°; C18-O19-C20-F21 -63°; C6 on C7 equatorial; N12 on C11 equatorial; C16 on C15 equatorial, 3.82
- 3: C1-Si2-C5-C6 -168°; C10-C11-N12-O13 -109°; C16-C17-C18-O19 -62°; C17-C18-O19-C20 175°; C18-O19-C20-F21 179°; C6 on C7 equatorial; N12 on C11 equatorial; C16 on C15 equatorial, 6.55
- 4: C1-Si2-C5-C6 -68°; C10-C11-N12-O13 65°; C16-C17-C18-O19 -180°; C17-C18-O19-C20 105°; C18-O19-C20-F21 -56°; C6 on C7 equatorial; N12 on C11 equatorial; C16 on C15 equatorial; hydrogen bond N24-H···O19 2.29 Å, 6.71
- 5: C1-Si2-C5-C6 -50°; C10-C11-N12-O13 69°; C16-C17-C18-O19 -179°; C17-C18-O19-C20 -175°; C18-O19-C20-F21 -58°, 13.13

## C[Si](C)(C)[C@@H]1C[C@@H]2CCC[C@@H]2CCS1

- 1: C1-Si2-C5-C6 58°, 0.00
- 2: C1-Si2-C5-C6 -179°, 4.74
- 3: C1-Si2-C5-C6 -65°, 4.82
- 4: C1-Si2-C5-C6 53°, 9.92
- 5: C1-Si2-C5-C6 -64°, 10.72

## C[Si](C)(C)[C@@H]1C[C@H]2CCC[C@H]2CCS1

- 1: C1-Si2-C5-C6 -56°, 0.00
- 2: C1-Si2-C5-C6 54°, 0.12
- 3: C1-Si2-C5-C6 -53°, 0.15
- 4: C1-Si2-C5-C6 59°, 3.58
- 5: C1-Si2-C5-C6 -64°, 5.88